Conformers of C[Si](C)(C)/C=C/CC#N, computed (isolated molecules, atoms numbered as in the SMILES, hydrogens last, ±0.4 kJ/mol)

conformer,shape,relative energy (kJ/mol)
1,C1-Si2-C5-C6 -179°; C5-C6-C7-C8 -1°,0.0
2,C1-Si2-C5-C6 -178°; C5-C6-C7-C8 -125°,3.3